**Conformers (calculated, isolated molecules, atoms numbered as in the SMILES, hydrogens last, machine-learned potential, ±0.4 kJ/mol)**

**COc1ccc(/C(=C/O)C2CC2)cc1**

conformer: shape | relative energy (kJ/mol)
1: C1-O2-C3-C4 180°; C5-C6-C7-C8 -30°; C7-C8-O9-H21 -3°; C6-C7-C10-C11 -53° | 0.0
2: C1-O2-C3-C4 -180°; C5-C6-C7-C8 147°; C7-C8-O9-H21 -4°; C6-C7-C10-C11 -121° | 0.0
3: C1-O2-C3-C4 -1°; C5-C6-C7-C8 -147°; C7-C8-O9-H21 -177°; C6-C7-C10-C11 48° | 14.2

**COc1ccc(/C(=C/[N+](=O)[O-])C2CC2)cc1**

1: C1-O2-C3-C4 0°; C5-C6-C7-C8 72°; C7-C8-N9-O10 14°; C6-C7-C12-C13 -21° | 0.0
2: C1-O2-C3-C4 179°; C5-C6-C7-C8 68°; C7-C8-N9-O10 179°; C6-C7-C12-C13 -20° | 0.6
3: C1-O2-C3-C4 -1°; C5-C6-C7-C8 49°; C7-C8-N9-O10 -3°; C6-C7-C12-C13 81° | 0.8
4: C1-O2-C3-C4 -180°; C5-C6-C7-C8 34°; C7-C8-N9-O10 -29°; C6-C7-C12-C13 110° | 2.3

**COc1ccc(/C(=C/[Si](C)(C)C)C2CC2)cc1**

1: C1-O2-C3-C4 0°; C5-C6-C7-C8 -147°; C7-C8-Si9-C10 -39°; C6-C7-C13-C14 45° | 0.0
2: C1-O2-C3-C4 -179°; C5-C6-C7-C8 143°; C7-C8-Si9-C10 -86°; C6-C7-C13-C14 -111° | 0.2
3: C1-O2-C3-C4 0°; C5-C6-C7-C8 -151°; C7-C8-Si9-C10 149°; C6-C7-C13-C14 -153° | 4.2

**COc1ccc(/C=C(\B(O)O)C2CC2)cc1**

1: C1-O2-C3-C4 0°; C5-C6-C7-C8 -144°; C7-C8-B9-O10 -135°; C8-B9-O10-H23 -177°; C8-B9-O11-H24 -6° | 0.0
2: C1-O2-C3-C4 -180°; C5-C6-C7-C8 -129°; C7-C8-B9-O10 -178°; C8-B9-O10-H23 -3°; C8-B9-O11-H24 -3° | 7.7
3: C1-O2-C3-C4 0°; C5-C6-C7-C8 -146°; C7-C8-B9-O10 -122°; C8-B9-O10-H23 -175°; C8-B9-O11-H24 -179° | 25.1
4: C1-O2-C3-C4 -179°; C5-C6-C7-C8 -141°; C7-C8-B9-O10 -138°; C8-B9-O10-H23 -175°; C8-B9-O11-H24 -179° | 27.7

**COc1ccc(/C=C(/C)C2CC2)cc1**

1: C1-O2-C3-C4 0°; C5-C6-C7-C8 -146°; C7-C8-C10-C11 113° | 0.0
2: C1-O2-C3-C4 -1°; C5-C6-C7-C8 37°; C7-C8-C10-C11 44° | 0.1

**COc1ccc(/C=C(\C2CC2)S(C)(=O)=O)cc1**

1: C1-O2-C3-C4 -180°; C5-C6-C7-C8 -25°; C7-C8-C9-C10 -124°; C7-C8-S12-C13 -124° | 0.0
2: C1-O2-C3-C4 1°; C5-C6-C7-C8 -27°; C7-C8-C9-C10 -124°; C7-C8-S12-C13 -125° | 0.6
3: C1-O2-C3-C4 -179°; C5-C6-C7-C8 -34°; C7-C8-C9-C10 -36°; C7-C8-S12-C13 114° | 1.2
4: C1-O2-C3-C4 0°; C5-C6-C7-C8 -35°; C7-C8-C9-C10 -35°; C7-C8-S12-C13 115° | 1.4